Computed electron affinities of radicals (isolated molecules, 298.15 K, ±2 kJ/mol)

radical	anion	electron affinity (kJ/mol)
O=C[CH]C=CC[N+](=O)[O-]	O=C[CH-]C=CC[N+](=O)[O-]	236.1